**Conformers of C[C@H]1CC[C@@H](CCCc2cccc3c2NCO3)C[C@H](C(F)F)C1, calculated (gas phase, atoms numbered as in the SMILES, hydrogens last, machine-learned potential, ±0.4 kJ/mol)**

conformer: shape | relative energy (kJ/mol)
1: C4-C5-C6-C7 -59°; C5-C6-C7-C8 -78°; C6-C7-C8-C9 63°; C7-C8-C9-C10 -114°; C18-C19-C20-F21 -62° | 0.00
2: C4-C5-C6-C7 -71°; C5-C6-C7-C8 -70°; C6-C7-C8-C9 -67°; C7-C8-C9-C10 -78°; C18-C19-C20-F21 62° | 0.38
3: C4-C5-C6-C7 -79°; C5-C6-C7-C8 178°; C6-C7-C8-C9 60°; C7-C8-C9-C10 -102°; C18-C19-C20-F21 62° | 1.64
4: C4-C5-C6-C7 -72°; C5-C6-C7-C8 -57°; C6-C7-C8-C9 -52°; C7-C8-C9-C10 -64°; C18-C19-C20-F21 172° | 2.03
5: C4-C5-C6-C7 -73°; C5-C6-C7-C8 -70°; C6-C7-C8-C9 -58°; C7-C8-C9-C10 -68°; C18-C19-C20-F21 58° | 2.17